**Bond lengths and angles, calculated (gas phase, atoms numbered as in the SMILES, hydrogens last)**

**O=C(OC1CC1)c1cc(C(=O)O[C@@H]2N[C@@H]3CS[C@H]3CO2)ncn1**

{"bond": "O1=C2", "length_angstrom": 1.204}
{"bond": "C2-O3", "length_angstrom": 1.332}
{"bond": "O3-C4", "length_angstrom": 1.417}
{"bond": "C4-C5", "length_angstrom": 1.490}
{"bond": "C5-C6", "length_angstrom": 1.513}
{"bond": "C2-C7", "length_angstrom": 1.503}
{"bond": "C7:C8", "length_angstrom": 1.388}
{"bond": "C8:C9", "length_angstrom": 1.388}
{"bond": "C9-C10", "length_angstrom": 1.502}
{"bond": "C10=O11", "length_angstrom": 1.201}
{"bond": "C10-O12", "length_angstrom": 1.341}
{"bond": "O12-C13", "length_angstrom": 1.404}
{"bond": "C13-N14", "length_angstrom": 1.441}
{"bond": "N14-C15", "length_angstrom": 1.451}
{"bond": "C15-C16", "length_angstrom": 1.524}
{"bond": "C16-S17", "length_angstrom": 1.860}
{"bond": "S17-C18", "length_angstrom": 1.837}
{"bond": "C18-C19", "length_angstrom": 1.508}
{"bond": "C19-O20", "length_angstrom": 1.437}
{"bond": "C9:N21", "length_angstrom": 1.332}
{"bond": "N21:C22", "length_angstrom": 1.332}
{"bond": "C22:N23", "length_angstrom": 1.332}
{"bond": "C6-C4", "length_angstrom": 1.484}
{"bond": "N23:C7", "length_angstrom": 1.333}
{"bond": "O20-C13", "length_angstrom": 1.417}
{"bond": "C18-C15", "length_angstrom": 1.517}

{"angle": "O1-C2-O3", "value_degrees": 125.2}
{"angle": "O1-C2-C7", "value_degrees": 122.2}
{"angle": "O3-C2-C7", "value_degrees": 112.6}
{"angle": "C2-O3-C4", "value_degrees": 114.4}
{"angle": "O3-C4-C5", "value_degrees": 117.1}
{"angle": "O3-C4-C6", "value_degrees": 114.5}
{"angle": "C5-C4-C6", "value_degrees": 61.2}
{"angle": "C4-C5-C6", "value_degrees": 59.2}
{"angle": "C5-C6-C4", "value_degrees": 59.6}
{"angle": "C2-C7-C8", "value_degrees": 118.2}
{"angle": "C2-C7-N23", "value_degrees": 119.2}
{"angle": "C8-C7-N23", "value_degrees": 122.6}
{"angle": "C7-C8-C9", "value_degrees": 116.1}
{"angle": "C8-C9-C10", "value_degrees": 118.2}

**O=C(OC1CC1)c1cc(C(=O)O[C@@H]2N[C@H]3CS[C@H]3CO2)ncn1**

{"bond": "O1=C2", "length_angstrom": 1.204}
{"bond": "C2-O3", "length_angstrom": 1.332}
{"bond": "O3-C4", "length_angstrom": 1.417}
{"bond": "C4-C5", "length_angstrom": 1.489}
{"bond": "C5-C6", "length_angstrom": 1.513}
{"bond": "C2-C7", "length_angstrom": 1.504}
{"bond": "C7:C8", "length_angstrom": 1.388}
{"bond": "C8:C9", "length_angstrom": 1.387}
{"bond": "C9-C10", "length_angstrom": 1.504}
{"bond": "C10=O11", "length_angstrom": 1.212}
{"bond": "C10-O12", "length_angstrom": 1.321}
{"bond": "O12-C13", "length_angstrom": 1.492}
{"bond": "C13-N14", "length_angstrom": 1.415}
{"bond": "N14-C15", "length_angstrom": 1.459}
{"bond": "C15-C16", "length_angstrom": 1.537}
{"bond": "C16-S17", "length_angstrom": 1.839}
{"bond": "S17-C18", "length_angstrom": 1.830}
{"bond": "C18-C19", "length_angstrom": 1.513}
{"bond": "C19-O20", "length_angstrom": 1.433}
{"bond": "C9:N21", "length_angstrom": 1.333}
{"bond": "N21:C22", "length_angstrom": 1.333}
{"bond": "C22:N23", "length_angstrom": 1.333}
{"bond": "C6-C4", "length_angstrom": 1.484}
{"bond": "N23:C7", "length_angstrom": 1.333}
{"bond": "O20-C13", "length_angstrom": 1.371}
{"bond": "C18-C15", "length_angstrom": 1.536}

{"angle": "O1-C2-O3", "value_degrees": 125.2}
{"angle": "O1-C2-C7", "value_degrees": 122.2}
{"angle": "O3-C2-C7", "value_degrees": 112.6}
{"angle": "C2-O3-C4", "value_degrees": 114.4}
{"angle": "O3-C4-C5", "value_degrees": 117.3}
{"angle": "O3-C4-C6", "value_degrees": 114.4}
{"angle": "C5-C4-C6", "value_degrees": 61.2}
{"angle": "C4-C5-C6", "value_degrees": 59.2}
{"angle": "C5-C6-C4", "value_degrees": 59.6}
{"angle": "C2-C7-C8", "value_degrees": 118.2}
{"angle": "C2-C7-N23", "value_degrees": 119.3}
{"angle": "C8-C7-N23", "value_degrees": 122.6}
{"angle": "C7-C8-C9", "value_degrees": 116.1}
{"angle": "C8-C9-C10", "value_degrees": 118.6}

**C=Cc1ccc(SC)c(/C=C\C2(C(F)(F)F)SCCS2)c1**

{"bond": "C1=C2", "length_angstrom": 1.338}
{"bond": "C2-C3", "length_angstrom": 1.467}
{"bond": "C3:C4", "length_angstrom": 1.393}
{"bond": "C4:C5", "length_angstrom": 1.391}
{"bond": "C5:C6", "length_angstrom": 1.392}
{"bond": "C6-S7", "length_angstrom": 1.755}
{"bond": "S7-C8", "length_angstrom": 1.796}
{"bond": "C6:C9", "length_angstrom": 1.410}
{"bond": "C9-C10", "length_angstrom": 1.477}
{"bond": "C10=C11", "length_angstrom": 1.338}
{"bond": "C11-C12", "length_angstrom": 1.512}
{"bond": "C12-C13", "length_angstrom": 1.539}
{"bond": "C13-F14", "length_angstrom": 1.338}
{"bond": "C13-F15", "length_angstrom": 1.331}
{"bond": "C13-F16", "length_angstrom": 1.337}
{"bond": "C12-S17", "length_angstrom": 1.824}
{"bond": "S17-C18", "length_angstrom": 1.805}
{"bond": "C18-C19", "length_angstrom": 1.516}
{"bond": "C19-S20", "length_angstrom": 1.809}
{"bond": "C9:C21", "length_angstrom": 1.386}
{"bond": "C21:C3", "length_angstrom": 1.399}
{"bond": "S20-C12", "length_angstrom": 1.835}

{"angle": "C1-C2-C3", "value_degrees": 125.8}
{"angle": "C2-C3-C4", "value_degrees": 120.0}
{"angle": "C2-C3-C21", "value_degrees": 122.1}
{"angle": "C4-C3-C21", "value_degrees": 117.9}
{"angle": "C3-C4-C5", "value_degrees": 121.3}
{"angle": "C4-C5-C6", "value_degrees": 120.4}
{"angle": "C5-C6-S7", "value_degrees": 124.3}
{"angle": "C5-C6-C9", "value_degrees": 119.2}
{"angle": "S7-C6-C9", "value_degrees": 116.6}
{"angle": "C6-S7-C8", "value_degrees": 102.3}
{"angle": "C6-C9-C10", "value_degrees": 120.0}
{"angle": "C6-C9-C21", "value_degrees": 119.5}
{"angle": "C10-C9-C21", "value_degrees": 120.5}
{"angle": "C9-C10-C11", "value_degrees": 128.1}

**C1C[C@@H]2Cc3snnc3[C@@H]2C1**

{"bond": "C1-C2", "length_angstrom": 1.528}
{"bond": "C2-C3", "length_angstrom": 1.537}
{"bond": "C3-C4", "length_angstrom": 1.563}
{"bond": "C4-C5", "length_angstrom": 1.494}
{"bond": "C5:S6", "length_angstrom": 1.683}
{"bond": "S6:N7", "length_angstrom": 1.711}
{"bond": "N7:N8", "length_angstrom": 1.286}
{"bond": "N8:C9", "length_angstrom": 1.358}
{"bond": "C9-C10", "length_angstrom": 1.494}
{"bond": "C10-C11", "length_angstrom": 1.538}
{"bond": "C11-C1", "length_angstrom": 1.526}
{"bond": "C10-C3", "length_angstrom": 1.574}
{"bond": "C9:C5", "length_angstrom": 1.365}

{"angle": "C2-C1-C11", "value_degrees": 102.4}
{"angle": "C1-C2-C3", "value_degrees": 104.4}
{"angle": "C2-C3-C4", "value_degrees": 113.1}
{"angle": "C2-C3-C10", "value_degrees": 104.5}
{"angle": "C4-C3-C10", "value_degrees": 108.0}
{"angle": "C3-C4-C5", "value_degrees": 103.3}
{"angle": "C4-C5-S6", "value_degrees": 139.8}
{"angle": "C4-C5-C9", "value_degrees": 112.5}
{"angle": "S6-C5-C9", "value_degrees": 107.7}
{"angle": "C5-S6-N7", "value_degrees": 92.4}
{"angle": "S6-N7-N8", "value_degrees": 111.4}
{"angle": "N7-N8-C9", "value_degrees": 113.2}
{"angle": "N8-C9-C10", "value_degrees": 130.9}
{"angle": "N8-C9-C5", "value_degrees": 115.3}

**C1C[C@@H]2Cc3snnc3[C@H]2C1**

{"bond": "C1-C2", "length_angstrom": 1.562}
{"bond": "C2-C3", "length_angstrom": 1.517}
{"bond": "C3-C4", "length_angstrom": 1.538}
{"bond": "C4-C5", "length_angstrom": 1.513}
{"bond": "C5:S6", "length_angstrom": 1.680}
{"bond": "S6:N7", "length_angstrom": 1.706}
{"bond": "N7:N8", "length_angstrom": 1.290}
{"bond": "N8:C9", "length_angstrom": 1.353}
{"bond": "C9-C10", "length_angstrom": 1.495}
{"bond": "C10-C11", "length_angstrom": 1.517}
{"bond": "C11-C1", "length_angstrom": 1.562}
{"bond": "C10-C3", "length_angstrom": 1.533}
{"bond": "C9:C5", "length_angstrom": 1.379}

{"angle": "C2-C1-C11", "value_degrees": 107.3}
{"angle": "C1-C2-C3", "value_degrees": 101.6}
{"angle": "C2-C3-C4", "value_degrees": 128.6}
{"angle": "C2-C3-C10", "value_degrees": 102.2}
{"angle": "C4-C3-C10", "value_degrees": 105.2}
{"angle": "C3-C4-C5", "value_degrees": 98.2}
{"angle": "C4-C5-S6", "value_degrees": 140.7}
{"angle": "C4-C5-C9", "value_degrees": 112.0}
{"angle": "S6-C5-C9", "value_degrees": 107.3}
{"angle": "C5-S6-N7", "value_degrees": 92.7}
{"angle": "S6-N7-N8", "value_degrees": 111.5}
{"angle": "N7-N8-C9", "value_degrees": 113.1}
{"angle": "N8-C9-C10", "value_degrees": 135.2}
{"angle": "N8-C9-C5", "value_degrees": 115.4}

**C1CC[C@@H]2CNN[C@@H]2OC1**

{"bond": "C1-C2", "length_angstrom": 1.527}
{"bond": "C2-C3", "length_angstrom": 1.531}
{"bond": "C3-C4", "length_angstrom": 1.523}
{"bond": "C4-C5", "length_angstrom": 1.527}
{"bond": "C5-N6", "length_angstrom": 1.460}
{"bond": "N6-N7", "length_angstrom": 1.441}
{"bond": "N7-C8", "length_angstrom": 1.463}
{"bond": "C8-O9", "length_angstrom": 1.415}
{"bond": "O9-C10", "length_angstrom": 1.420}
{"bond": "C10-C1", "length_angstrom": 1.517}
{"bond": "C8-C4", "length_angstrom": 1.535}

{"angle": "C2-C1-C10", "value_degrees": 114.7}
{"angle": "C1-C2-C3", "value_degrees": 112.8}
{"angle": "C2-C3-C4", "value_degrees": 115.1}
{"angle": "C3-C4-C5", "value_degrees": 114.5}
{"angle": "C3-C4-C8", "value_degrees": 115.4}
{"angle": "C5-C4-C8", "value_degrees": 101.1}
{"angle": "C4-C5-N6", "value_degrees": 104.9}
{"angle": "C5-N6-N7", "value_degrees": 105.8}
{"angle": "N6-N7-C8", "value_degrees": 109.8}
{"angle": "N7-C8-O9", "value_degrees": 107.9}
{"angle": "N7-C8-C4", "value_degrees": 105.4}
{"angle": "O9-C8-C4", "value_degrees": 113.6}
{"angle": "C8-O9-C10", "value_degrees": 113.6}
{"angle": "O9-C10-C1", "value_degrees": 113.4}